**Conformers, computed (gas phase, atoms numbered as in the SMILES, hydrogens last, machine-learned potential, ±0.4 kJ/mol)**

C=CC/C=C/CN=[N+]=[N-]:

conformer  shape                                                                   energy above the lowest (kJ/mol)
1          C1-C2-C3-C4 12°; C2-C3-C4-C5 -117°; C4-C5-C6-N7 -110°; C5-C6-N7-N8 60°  0.0
2          C1-C2-C3-C4 119°; C2-C3-C4-C5 116°; C4-C5-C6-N7 -113°; C5-C6-N7-N8 60°  1.1
3          C1-C2-C3-C4 117°; C2-C3-C4-C5 -11°; C4-C5-C6-N7 -111°; C5-C6-N7-N8 59°  1.3
4          C1-C2-C3-C4 -117°; C2-C3-C4-C5 10°; C4-C5-C6-N7 -112°; C5-C6-N7-N8 58°  1.6
5          C1-C2-C3-C4 10°; C2-C3-C4-C5 -117°; C4-C5-C6-N7 113°; C5-C6-N7-N8 -59°  1.7

18
C=CC/C=C/CN=[N+]=[N-] conformer 1, 0.0 kJ/mol
C -0.9845 -2.2165 -0.3428
C 0.0504 -2.0954 -1.1724
C 1.0005 -0.9291 -1.2208
C 0.8837 0.0030 -0.0587
C 0.5252 1.2840 -0.1482
C 0.3903 2.1772 1.0411
N -1.0291 2.5287 1.3113
N -1.7300 1.5393 1.5331
N -2.4547 0.6923 1.7466
H -1.2286 -1.4544 0.3847
H -1.6241 -3.0861 -0.3812
H 0.2431 -2.8831 -1.8917
H 2.0209 -1.3204 -1.2648
H 0.8481 -0.3780 -2.1523
H 1.1106 -0.4112 0.9198
H 0.2707 1.7104 -1.1124
H 0.8262 1.7062 1.9247
H 0.8814 3.1331 0.8841

18
C=CC/C=C/CN=[N+]=[N-] conformer 2, 1.1 kJ/mol
C -0.6149 3.2986 0.9951
C 0.2077 2.3456 0.5609
C 0.1854 0.9244 1.0446
C -0.1143 -0.0345 -0.0692
C 0.7285 -0.9705 -0.5070
C 0.3940 -1.9224 -1.6080
N 0.2937 -3.3223 -1.1209
N -0.5792 -3.4710 -0.2618
N -1.3526 -3.7135 0.5322
H -1.3594 3.0923 1.7531
H -0.5619 4.3065 0.6106
H 0.9426 2.5800 -0.2016
H -0.5707 0.8286 1.8267
H 1.1505 0.6652 1.4851
H -1.0798 0.0758 -0.5547
H 1.6945 -1.0968 -0.0299
H 1.1760 -1.9539 -2.3614
H -0.5400 -1.6322 -2.0938

18
C=CC/C=C/CN=[N+]=[N-] conformer 3, 1.3 kJ/mol
C -2.6251 -0.0874 -1.6527
C -1.6609 -0.7039 -0.9722
C -0.2440 -0.8198 -1.4380
C 0.7565 -0.1381 -0.5471
C 0.4613 0.6907 0.4550
C 1.5040 1.3081 1.3275
N 1.4532 0.7755 2.7150
N 1.6111 -0.4464 2.7648
N 1.7431 -1.5634 2.9156
H -3.6363 -0.0362 -1.2763
H -2.4248 0.3797 -2.6082
H -1.8914 -1.1575 -0.0143
H 0.0305 -1.8765 -1.5050
H -0.1551 -0.4195 -2.4512
H 1.8013 -0.3443 -0.7603
H -0.5716 0.9140 0.6946
H 2.5004 1.1485 0.9097
H 1.3478 2.3767 1.4433

18
C=CC/C=C/CN=[N+]=[N-] conformer 4, 1.6 kJ/mol
C 0.7602 2.7792 -0.7642
C 0.2594 1.6784 -1.3210
C -1.0200 1.0293 -0.8980
C -0.8605 -0.3658 -0.3621
C 0.2993 -0.9561 -0.0714
C 0.3843 -2.3341 0.4982
N 0.8883 -2.3290 1.8961
N 0.1909 -1.6530 2.6564
N -0.3799 -1.0567 3.4349
H 0.2521 3.2726 0.0540
H 1.6859 3.2154 -1.1102
H 0.7966 1.2014 -2.1339
H -1.5129 1.6458 -0.1420
H -1.7060 0.9896 -1.7493
H -1.7801 -0.9218 -0.2042
H 1.2333 -0.4214 -0.1992
H -0.5897 -2.8265 0.4597
H 1.0990 -2.9473 -0.0435

C=CC/C=C\CN=[N+]=[N-]:

conformer  shape                                                                     energy above the lowest (kJ/mol)
1          C1-C2-C3-C4 -115°; C2-C3-C4-C5 -119°; C4-C5-C6-N7 104°; C5-C6-N7-N8 -57°  0.0
2          C1-C2-C3-C4 11°; C2-C3-C4-C5 -102°; C4-C5-C6-N7 -105°; C5-C6-N7-N8 57°    0.8
3          C1-C2-C3-C4 -12°; C2-C3-C4-C5 114°; C4-C5-C6-N7 -115°; C5-C6-N7-N8 58°    0.8
4          C1-C2-C3-C4 118°; C2-C3-C4-C5 111°; C4-C5-C6-N7 106°; C5-C6-N7-N8 -57°    1.7
5          C1-C2-C3-C4 -123°; C2-C3-C4-C5 102°; C4-C5-C6-N7 106°; C5-C6-N7-N8 -57°   3.1

18
C=CC/C=C\CN=[N+]=[N-] conformer 1, 0.0 kJ/mol
C -1.6160 0.1278 2.6724
C -1.0431 -0.2186 1.5214
C 0.2742 0.3234 1.0425
C 0.1015 1.1386 -0.2075
C 0.6452 0.9169 -1.4086
C 1.5377 -0.2275 -1.7690
N 0.8183 -1.2608 -2.5634
N -0.1789 -1.7007 -1.9888
N -1.1165 -2.1631 -1.5458
H -1.1419 0.8302 3.3458
H -2.5688 -0.2833 2.9718
H -1.5416 -0.9202 0.8616
H 0.9682 -0.5007 0.8749
H 0.7020 0.9526 1.8262
H -0.5577 1.9935 -0.1040
H 0.3918 1.5869 -2.2210
H 1.9816 -0.6944 -0.8904
H 2.3442 0.0994 -2.4182

18
C=CC/C=C\CN=[N+]=[N-] conformer 2, 0.8 kJ/mol
C -0.0445 -0.3204 -2.6749
C -1.0947 -0.4021 -1.8600
C -1.1582 0.1541 -0.4625
C -0.0135 1.0542 -0.1111
C 1.0481 0.7394 0.6364
C 1.2765 -0.5861 1.2894
N 1.0262 -0.5366 2.7546
N -0.1099 -0.1497 3.0371
N -1.1268 0.1997 3.4010
H 0.8662 0.1791 -2.3741
H -0.0743 -0.7550 -3.6631
H -1.9877 -0.9151 -2.1989
H -1.2402 -0.6752 0.2432
H -2.0889 0.7167 -0.3561
H -0.0556 2.0524 -0.5323
H 1.7961 1.4988 0.8287
H 2.3166 -0.8856 1.2023
H 0.6647 -1.3689 0.8404

18
C=CC/C=C\CN=[N+]=[N-] conformer 3, 0.8 kJ/mol
C -0.4972 1.7696 1.5026
C 0.6402 1.8308 0.8132
C 1.3531 0.6559 0.1987
C 0.8368 -0.6722 0.6566
C 0.2150 -1.6015 -0.0747
C -0.1472 -1.4940 -1.5215
N -1.6192 -1.4964 -1.7203
N -2.1958 -0.5883 -1.1153
N -2.8256 0.2018 -0.5990
H -1.0072 0.8327 1.6792
H -0.9531 2.6651 1.8981
H 1.1078 2.7954 0.6515
H 2.4135 0.7251 0.4576
H 1.3111 0.7483 -0.8877
H 0.9906 -0.8867 1.7086
H -0.1029 -2.5158 0.4126
H 0.1995 -2.3633 -2.0733
H 0.2807 -0.6066 -1.9870

18
C=CC/C=C\CN=[N+]=[N-] conformer 4, 1.7 kJ/mol
C 0.1620 -2.9502 1.4698
C 0.5717 -1.7851 0.9717
C -0.2559 -0.9099 0.0742
C -0.5290 0.4208 0.7153
C -0.0526 1.6126 0.3426
C 0.8200 1.8744 -0.8431
N 0.0724 2.5375 -1.9442
N -0.9109 1.8920 -2.3151
N -1.8376 1.3806 -2.7243
H -0.8176 -3.3462 1.2357
H 0.7950 -3.5387 2.1176
H 1.5568 -1.4104 1.2278
H 0.2506 -0.7808 -0.8828
H -1.2050 -1.4083 -0.1317
H -1.1652 0.3846 1.5927
H -0.3512 2.4885 0.9055
H 1.6111 2.5751 -0.5932
H 1.2853 0.9634 -1.2188

COC[C@@H](Cl)CC(=O)O:

conformer  shape                                                                                         energy above the lowest (kJ/mol)
1          C1-O2-C3-C4 -178°; O2-C3-C4-Cl5 177°; C3-C4-C6-C7 170°; C4-C6-C7-O8 -28°; C6-C7-O9-H18 178°   0.0
2          C1-O2-C3-C4 -84°; O2-C3-C4-Cl5 -175°; C3-C4-C6-C7 77°; C4-C6-C7-O8 40°; C6-C7-O9-H18 -178°    1.1
3          C1-O2-C3-C4 177°; O2-C3-C4-Cl5 -73°; C3-C4-C6-C7 66°; C4-C6-C7-O8 11°; C6-C7-O9-H18 -178°     1.4
4          C1-O2-C3-C4 -179°; O2-C3-C4-Cl5 177°; C3-C4-C6-C7 179°; C4-C6-C7-O8 136°; C6-C7-O9-H18 -180°  2.2
5          C1-O2-C3-C4 -80°; O2-C3-C4-Cl5 179°; C3-C4-C6-C7 168°; C4-C6-C7-O8 -31°; C6-C7-O9-H18 178°    2.7

18
COC[C@@H](Cl)CC(=O)O conformer 1, 0.0 kJ/mol
C -1.8967 -1.8575 1.4392
O -0.7929 -1.0730 1.0428
C -0.6180 -1.0956 -0.3536
C 0.6115 -0.2702 -0.6694
Cl 0.8887 -0.3655 -2.4356
C 0.4541 1.1741 -0.2526
C 1.7497 1.9326 -0.3330
O 2.8446 1.4539 -0.2044
O 1.5450 3.2490 -0.5306
H -1.9602 -1.8016 2.5213
H -1.7645 -2.9000 1.1375
H -2.8248 -1.4792 1.0014
H -0.4759 -2.1198 -0.7121
H -1.4928 -0.6739 -0.8637
H 1.4909 -0.7016 -0.1998
H 0.1314 1.1941 0.7911
H -0.3084 1.6731 -0.8478
H 2.4184 3.6611 -0.5308

18
COC[C@@H](Cl)CC(=O)O conformer 2, 1.1 kJ/mol
C 0.0727 -1.8887 1.0764
O 0.1836 -0.4991 1.3318
C -1.0021 0.2079 1.0589
C -1.1144 0.5667 -0.4183
Cl -2.5843 1.5700 -0.6053
C 0.0982 1.3377 -0.9064
C 1.2717 0.4185 -1.1237
O 1.2020 -0.6822 -1.6075
O 2.4356 0.9913 -0.7753
H 1.0166 -2.3377 1.3697
H -0.7349 -2.3214 1.6721
H -0.0987 -2.0932 0.0187
H -0.9633 1.1313 1.6366
H -1.8826 -0.3606 1.3715
H -1.2657 -0.3142 -1.0363
H 0.3616 2.1310 -0.2101
H -0.1226 1.7941 -1.8718
H 3.1267 0.3488 -0.9811

18
COC[C@@H](Cl)CC(=O)O conformer 3, 1.4 kJ/mol
C -2.4063 0.4581 1.0736
O -1.0448 0.6576 0.7680
C -0.8062 0.5479 -0.6134
C 0.6547 0.8319 -0.8880
Cl 0.9806 2.5857 -0.6973
C 1.6006 0.0770 0.0279
C 1.5407 -1.4079 -0.1954
O 0.9879 -1.9623 -1.1110
O 2.2152 -2.0764 0.7578
H -2.5101 0.5382 2.1512
H -2.7416 -0.5317 0.7500
H -3.0312 1.2161 0.5930
H -1.0325 -0.4655 -0.9623
H -1.4252 1.2571 -1.1722
H 0.8644 0.5996 -1.9286
H 1.3740 0.2924 1.0694
H 2.6276 0.3947 -0.1530
H 2.1521 -3.0126 0.5303

18
COC[C@@H](Cl)CC(=O)O conformer 4, 2.2 kJ/mol
C -2.0080 -2.0131 -0.9757
O -1.1040 -0.9371 -0.8444
C -1.0689 -0.4530 0.4763
C -0.0961 0.7068 0.5092
Cl -0.1144 1.3806 2.1680
C 1.3097 0.2776 0.1399
C 2.3094 1.4001 0.1420
O 3.4109 1.3480 0.6175
O 1.8394 2.4941 -0.4937
H -1.9851 -2.3287 -2.0139
H -3.0236 -1.7053 -0.7123
H -1.7158 -2.8500 -0.3355
H -2.0595 -0.1117 0.7934
H -0.7382 -1.2348 1.1709
H -0.4390 1.5020 -0.1461
H 1.2717 -0.1407 -0.8679
H 1.6694 -0.4893 0.8218
H 2.5422 3.1545 -0.4493

C=C[C@@]1(C#N)Oc2ncnnc2CS1:

conformer  shape              energy above the lowest (kJ/mol)
1          C1-C2-C3-C4 6°     0.0
2          C1-C2-C3-C4 -130°  0.5
3          C1-C2-C3-C4 98°    5.7

CO[C@@H]1O[C@@H](SCn2cnc(O)c2[N+](=O)[O-])S[C@@H]2CCCC[C@@H]12:

conformer  shape                                                                                                                                                                                                                                                            energy above the lowest (kJ/mol)
1          C1-O2-C3-O4 -65°; O4-C5-S6-C7 67°; C5-S6-C7-N8 -58°; S6-C7-N8-C9 103°; N10-C11-O12-H32 -180°; hydrogen bond O12-H···O15 1.93 Å                                                                                                                                   0.0
2          C1-O2-C3-O4 -66°; O4-C5-S6-C7 36°; C5-S6-C7-N8 61°; S6-C7-N8-C9 60°; N10-C11-O12-H32 -179°; hydrogen bond O12-H···O16 1.90 Å                                                                                                                                     8.8
3          C1-O2-C3-O4 -74°; O4-C5-S6-C7 -72°; C5-S6-C7-N8 -73°; S6-C7-N8-C9 99°; N10-C11-O12-H32 -180°; hydrogen bond O12-H···O15 1.94 Å                                                                                                                                   11.2
4          C1-O2-C3-O4 -73°; O4-C5-S6-C7 -73°; C5-S6-C7-N8 -72°; S6-C7-N8-C9 98°; N10-C11-O12-H32 -179°; hydrogen bond O12-H···O16 1.94 Å                                                                                                                                   11.3
5          C1-O2-C3-O4 -67°; O4-C5-S6-C7 -175°; C5-S6-C7-N8 124°; S6-C7-N8-C9 96°; N10-C11-O12-H32 -180°; O2 on C3 equatorial; S6 on C5 axial; C19 on C18 equatorial; C22 on C23 equatorial; S17 on C18 equatorial; C3 on C23 equatorial; hydrogen bond O12-H···O15 1.93 Å  18.3

CO[C@@H]1O[C@H](SCn2cnc(O)c2[N+](=O)[O-])S[C@@H]2CCCC[C@@H]12:

conformer  shape                                                                                                                                                                                                                                                                 energy above the lowest (kJ/mol)
1          C1-O2-C3-O4 -63°; O4-C5-S6-C7 -68°; C5-S6-C7-N8 57°; S6-C7-N8-C9 -105°; N10-C11-O12-H32 180°; O2 on C3 equatorial; S6 on C5 equatorial; C19 on C18 equatorial; C22 on C23 equatorial; S17 on C18 equatorial; C3 on C23 equatorial; hydrogen bond O12-H···O15 1.93 Å   0.0
2          C1-O2-C3-O4 -68°; O4-C5-S6-C7 57°; C5-S6-C7-N8 63°; S6-C7-N8-C9 -99°; N10-C11-O12-H32 180°; O2 on C3 equatorial; S6 on C5 equatorial; C19 on C18 equatorial; C22 on C23 equatorial; S17 on C18 equatorial; C3 on C23 equatorial; hydrogen bond O12-H···O15 1.94 Å     9.6
3          C1-O2-C3-O4 -66°; O4-C5-S6-C7 174°; C5-S6-C7-N8 -61°; S6-C7-N8-C9 100°; N10-C11-O12-H32 -180°; O2 on C3 equatorial; S6 on C5 equatorial; C19 on C18 equatorial; C22 on C23 equatorial; S17 on C18 equatorial; C3 on C23 equatorial; hydrogen bond O12-H···O16 1.94 Å  12.9
4          C1-O2-C3-O4 -66°; O4-C5-S6-C7 173°; C5-S6-C7-N8 -59°; S6-C7-N8-C9 100°; N10-C11-O12-H32 180°; O2 on C3 equatorial; S6 on C5 equatorial; C19 on C18 equatorial; C22 on C23 equatorial; S17 on C18 equatorial; C3 on C23 equatorial; hydrogen bond O12-H···O16 1.94 Å   12.9
5          C1-O2-C3-O4 66°; O4-C5-S6-C7 53°; C5-S6-C7-N8 -89°; S6-C7-N8-C9 104°; N10-C11-O12-H32 180°; O2 on C3 equatorial; S6 on C5 equatorial; C19 on C18 equatorial; C22 on C23 equatorial; S17 on C18 equatorial; C3 on C23 equatorial; hydrogen bond O12-H···O16 1.93 Å     14.2